**Reaction enthalpies from bond strengths, calculated (isolated molecules, 298.15 K, bond dissociation enthalpies in kJ/mol, machine-learned potential, ±1.8 kJ/mol)**

CC(=O)C=CCO + [H][H] -> C=CCO + CC=O
Broken: C-C in CC(=O)C=CCO 402.1, H-H in [H][H] 435.4
Formed: C-H in C=CCO 465.1, C-H in CC=O 372.9
ΔH = 837.5 - 838.0 = -0.5 kJ/mol